## Computed enthalpies of homolysis (gas phase, 298.15 K, ±0.5 kcal/mol)

### CN(C)CC(=S)c1cccs1

| bond | radicals formed | enthalpy of homolysis (kcal/mol) |
| --- | --- | --- |
| C-N | C[N]C + [CH2]C(=S)c1cccs1 | 64.2 |
| C-H | CN(C)[CH]C(=S)c1cccs1 + [H] | 73.5 |
| C-C | [CH2]N(C)C + S=[C]c1cccs1 | 74.1 |
| C-N | [CH3] + C[N]CC(=S)c1cccs1 | 79.6 |
| C-H | [CH2]N(C)CC(=S)c1cccs1 + [H] | 92.6 |
| C-C | CN(C)C[C]=S + [c]1cccs1 | 106.9 |
| C-H | CN(C)CC(=S)c1[c]ccs1 + [H] | 114.1 |
| C-H | CN(C)CC(=S)c1c[c]cs1 + [H] | 115.1 |
| C-H | CN(C)CC(=S)c1cc[c]s1 + [H] | 116.6 |

### C#CCNc1cccc(C#N)c1

| bond | radicals formed | enthalpy of homolysis (kcal/mol) |
| --- | --- | --- |
| C-N | C#C[CH2] + N#Cc1cccc([NH])c1 | 62.2 |
| C-H | C#C[CH]Nc1cccc(C#N)c1 + [H] | 80.8 |
| N-H | C#CC[N]c1cccc(C#N)c1 + [H] | 91.0 |
| C-N | C#CC[NH] + N#Cc1c[c]ccc1 | 102.1 |
| C-H | C#CCNc1[c]ccc(C#N)c1 + [H] | 113.1 |
| C-H | C#CCNc1c[c]cc(C#N)c1 + [H] | 113.2 |
| C-C | [C]#C + [CH2]Nc1cccc(C#N)c1 | 114.5 |
| C-H | C#CCNc1[c]c(C#N)ccc1 + [H] | 114.5 |
| C-H | C#CCNc1cc[c]c(C#N)c1 + [H] | 115.5 |
| C-H | [C]#CCNc1cccc(C#N)c1 + [H] | 133.2 |
| C-C | C#CCNc1c[c]ccc1 + [C]#N | 134.1 |

### C1NC2CCC2N1

| bond | radicals formed | enthalpy of homolysis (kcal/mol) |
| --- | --- | --- |
| C-H | [CH]1NC2CCC2N1 + [H] | 91.2 |
| N-H | C1[N]C2CCC2N1 + [H] | 92.5 |
| C-H | [CH]1CC2NCNC12 + [H] | 98.5 |
| C-H | C1N[C]2CCC2N1 + [H] | 99.3 |

### CC(=O)Nc1cccc(C=CCC2CC2)c1

| bond | radicals formed | enthalpy of homolysis (kcal/mol) |
| --- | --- | --- |
| C-H | CC(=O)Nc1cccc(C=C[CH]C2CC2)c1 + [H] | 79.4 |
| C-C | [CH2]C=Cc1cccc(NC(C)=O)c1 + [CH]1CC1 | 79.5 |
| C-N | C[C]=O + [NH]c1cccc(C=CCC2CC2)c1 | 83.0 |
| C-C | [CH3] + O=[C]Nc1cccc(C=CCC2CC2)c1 | 87.7 |
| N-H | CC(=O)[N]c1cccc(C=CCC2CC2)c1 + [H] | 96.3 |
| C-H | [CH2]C(=O)Nc1cccc(C=CCC2CC2)c1 + [H] | 98.2 |
| C-C | [CH]=Cc1cccc(NC(C)=O)c1 + [CH2]C1CC1 | 98.4 |
| C-H | CC(=O)Nc1cccc([C]=CCC2CC2)c1 + [H] | 104.7 |
| C-H | CC(=O)Nc1cccc(C=CC[C]2CC2)c1 + [H] | 106.5 |
| C-H | CC(=O)Nc1cccc(C=[C]CC2CC2)c1 + [H] | 108.1 |
| C-H | CC(=O)Nc1cccc(C=CCC2[CH]C2)c1 + [H] | 108.8 |
| C-N | CC([NH])=O + [c]1cccc(C=CCC2CC2)c1 | 109.8 |
| C-H | CC(=O)Nc1[c]c(C=CCC2CC2)ccc1 + [H] | 112.3 |
| C-H | CC(=O)Nc1c[c]cc(C=CCC2CC2)c1 + [H] | 112.7 |
| C-H | CC(=O)Nc1[c]ccc(C=CCC2CC2)c1 + [H] | 113.2 |
| C-H | CC(=O)Nc1cc[c]c(C=CCC2CC2)c1 + [H] | 113.6 |
| C-C | CC(=O)Nc1c[c]ccc1 + [CH]=CCC1CC1 | 117.0 |

### Nc1[nH]ncc1O

| bond | radicals formed | enthalpy of homolysis (kcal/mol) |
| --- | --- | --- |
| O-H | Nc1[nH]ncc1[O] + [H] | 74.2 |
| N-H | [NH]c1[nH]ncc1O + [H] | 80.5 |
| N-H | NC1=C(O)C=N[N]1 + [H] | 87.5 |
| C-N | [NH2] + Oc1[c][nH]nc1 | 109.7 |
| C-O | Nc1[c]cn[nH]1 + [OH] | 112.7 |
| C-H | Nc1[nH]n[c]c1O + [H] | 116.6 |

### O=C(O)c1nc(-c2ccccc2)co1

| bond | radicals formed | enthalpy of homolysis (kcal/mol) |
| --- | --- | --- |
| C-C | O=[C]O + [c]1nc(-c2ccccc2)co1 | 108.4 |
| C-O | O=[C]c1nc(-c2ccccc2)co1 + [OH] | 109.9 |
| O-H | [O]C(=O)c1nc(-c2ccccc2)co1 + [H] | 111.6 |
| C-H | O=C(O)c1nc(-c2[c]cccc2)co1 + [H] | 112.5 |
| C-H | O=C(O)c1nc(-c2c[c]ccc2)co1 + [H] | 113.0 |
| C-H | O=C(O)c1nc(-c2cc[c]cc2)co1 + [H] | 113.2 |
| C-H | O=C(O)c1nc(-c2ccccc2)[c]o1 + [H] | 121.6 |
| C-C | O=C(O)c1n[c]co1 + [c]1ccccc1 | 126.7 |

### CSCSSC

| bond | radicals formed | enthalpy of homolysis (kcal/mol) |
| --- | --- | --- |
| C-S | [CH2]SC + CS[S] | 52.0 |
| C-S | CSCS[S] + [CH3] | 59.6 |
| S-S | CSC[S] + C[S] | 64.9 |
| C-S | C[S] + [CH2]SSC | 68.1 |
| C-S | [CH3] + CSSC[S] | 74.4 |
| C-H | CS[CH]SSC + [H] | 89.9 |
| C-H | [CH2]SCSSC + [H] | 94.4 |
| C-H | [CH2]SSCSC + [H] | 96.0 |

### C=C(c1ccc([N+](=O)[O-])cc1)C1CC1

| bond | radicals formed | enthalpy of homolysis (kcal/mol) |
| --- | --- | --- |
| C-N | C=C(c1cc[c]cc1)C1CC1 + O=[N+][O-] | 74.3 |
| C-H | C=C([C]1CC1)c1ccc([N+](=O)[O-])cc1 + [H] | 95.8 |
| C-C | C=[C]c1ccc([N+](=O)[O-])cc1 + [CH]1CC1 | 101.6 |
| C-H | C=C(c1ccc([N+](=O)[O-])cc1)C1[CH]C1 + [H] | 108.5 |
| C-H | [CH]=C(c1ccc([N+](=O)[O-])cc1)C1CC1 + [H] | 111.9 |
| C-H | C=C(c1[c]cc([N+](=O)[O-])cc1)C1CC1 + [H] | 113.2 |
| C-C | C=[C]C1CC1 + O=[N+]([O-])c1cc[c]cc1 | 113.2 |
| C-H | C=C(c1c[c]c([N+](=O)[O-])cc1)C1CC1 + [H] | 115.3 |